Enthalpies of isomers (computed, gas phase, 298.15 K)

C6H10FNO3 (±0.5 kcal/mol):

{"isomer": "CC(=O)N[C@H](CCF)C(=O)O", "enthalpy_above_the_lowest_of_these_kcal_per_mol": 0.0}
{"isomer": "CC(=O)NCOC(=O)CCF", "enthalpy_above_the_lowest_of_these_kcal_per_mol": 7.3}
{"isomer": "COC(=O)CN(C)C(=O)CF", "enthalpy_above_the_lowest_of_these_kcal_per_mol": 24.1}
{"isomer": "CC(=O)O[C@H]1CN(F)CCO1", "enthalpy_above_the_lowest_of_these_kcal_per_mol": 67.9}

C10H14N2OS2 (±0.2 kcal/mol):

{"isomer": "c1cc(CS[C@]23CCS[C@H]2NCO3)c[nH]1", "enthalpy_above_the_lowest_of_these_kcal_per_mol": 0.0}
{"isomer": "c1cc(CS[C@]23CCS[C@@H]2NCO3)c[nH]1", "enthalpy_above_the_lowest_of_these_kcal_per_mol": 15.9}

C4H9NO2Si (±0.18 kcal/mol):

{"isomer": "CCC(=O)O/N=C\\[SiH3]", "enthalpy_above_the_lowest_of_these_kcal_per_mol": 0.0}
{"isomer": "CCC(=O)O/N=C/[SiH3]", "enthalpy_above_the_lowest_of_these_kcal_per_mol": 0.3}

C15H17N3S (±0.3 kcal/mol):

{"isomer": "N[C@H](/N=N/c1cccc2ccccc12)[C@H]1CCSC1", "enthalpy_above_the_lowest_of_these_kcal_per_mol": 0.0}
{"isomer": "N[C@H](/N=N/c1cccc2ccccc12)[C@@H]1CCSC1", "enthalpy_above_the_lowest_of_these_kcal_per_mol": 0.1}

C7H13NO2Si (±0.2 kcal/mol):

{"isomer": "C[Si](C)(C)/C=C/C=C/[N+](=O)[O-]", "enthalpy_above_the_lowest_of_these_kcal_per_mol": 0.0}
{"isomer": "C[Si](C)(C)/C=C\\C=C\\[N+](=O)[O-]", "enthalpy_above_the_lowest_of_these_kcal_per_mol": 1.6}
{"isomer": "C[Si](C)(C)/C=C/C=C\\[N+](=O)[O-]", "enthalpy_above_the_lowest_of_these_kcal_per_mol": 2.3}
{"isomer": "C[Si](C)(C)/C=C\\C=C/[N+](=O)[O-]", "enthalpy_above_the_lowest_of_these_kcal_per_mol": 4.8}

C7H5F3N2O (±0.6 kcal/mol):

{"isomer": "CC(=O)c1ccnc(C(F)(F)F)n1", "enthalpy_above_the_lowest_of_these_kcal_per_mol": 0.0}
{"isomer": "FC(F)(F)c1nccc([C@H]2CO2)n1", "enthalpy_above_the_lowest_of_these_kcal_per_mol": 28.0}